# Calculated geometry (gas phase, Å, at the energy minimum)

## CC(C)c1nc(Br)cc(S(C)(=O)=O)n1, C8H11BrN2O2S

Rotational constants (GHz): 0.513, 0.322, 0.216

25
CC(C)c1nc(Br)cc(S(C)(=O)=O)n1
H -0.0629 0.2687 -3.1922
Br 2.6536 -1.4295 2.9345
O 3.2601 -0.6076 -2.4927
H -2.1575 -1.3337 2.0321
H -2.8744 1.6832 2.3624
H -1.2548 2.3250 2.0752
C 0.8330 -0.3041 -3.4077
C -2.5305 -0.7767 1.1730
H -3.5764 -0.5295 1.3496
H -2.4741 -1.4173 0.2933
H -1.4685 0.8968 3.0920
H 3.2866 -0.8984 0.0483
S 2.1245 0.2536 -2.3501
C 2.2730 -0.5936 0.2520
C -1.8321 1.4102 2.2036
H 1.1883 -0.1116 -4.4177
C -1.7150 0.5024 0.9836
C 1.6641 -0.7163 1.4992
C 1.4569 -0.0473 -0.7163
N 0.1933 0.3226 -0.5189
O 2.2641 1.6679 -2.5049
N 0.4208 -0.3668 1.7413
H -2.0698 1.0277 0.0974
H 0.6797 -1.3678 -3.2510
C -0.2821 0.1422 0.7142

## O=C(OC(F)(F)F)[C@H](O)c1ccnc2ncncc12, C10H6F3N3O3

Rotational constants (GHz): 0.562, 0.294, 0.233

25
O=C(OC(F)(F)F)[C@H](O)c1ccnc2ncncc12
N -1.5758 2.6024 0.8098
O -1.0697 -0.6710 -1.6518
H 2.5687 -1.4053 0.5863
C -2.0865 -1.5232 -2.0371
F -2.0146 -2.6754 -1.4006
H 2.2762 -1.3083 3.0481
C 1.8255 -0.7492 1.0129
N 0.8127 0.1069 3.0351
C -1.5660 2.5051 2.1665
C 0.0416 0.9068 2.2543
C 1.6630 -0.6773 2.4162
N -0.8233 1.7236 2.9078
H -0.7569 1.8731 -0.9058
F -3.2116 -0.9213 -1.7181
C 0.2190 -1.0719 -1.8517
C 1.0459 0.0380 0.2107
H 0.9492 0.9195 -1.7479
H 2.4245 -1.2519 -2.1486
C -0.7478 1.8096 0.1750
C 0.1170 0.9077 0.8419
O 0.5484 -2.0866 -2.3857
H -2.2576 3.1574 2.6824
F -2.0669 -1.7428 -3.3373
C 1.1946 -0.0460 -1.2989
O 2.4902 -0.4198 -1.6636